Computed bond dissociation enthalpies of CN(C)CC(CN)C(=O)NCF (gas phase, 298.15 K, ±0.02 eV)

bond: radicals formed; bond dissociation enthalpy (eV)
C-N: methyl radical ([CH3]) + C[N]CC(CN)C(=O)NCF; 3.405
C-N: C[N]C + [CH2]C(CN)C(=O)NCF; 3.602
C-C: [CH2]N(C)C + NC[CH]C(=O)NCF; 3.422
C-C: CN(C)C[CH]C(=O)NCF + [CH2]N; 3.400
C-N: [CH2]C(CN(C)C)C(=O)NCF + amino radical ([NH2]); 3.809
C-C: CN(C)C[CH]CN + O=[C]NCF; 4.004
C-N: CN(C)CC([C]=O)CN + [NH]CF; 4.338
C-N: CN(C)CC(CN)C([NH])=O + [CH2]F; 4.489
C-F: [CH2]NC(=O)C(CN)CN(C)C + fluorine atom ([F]); 4.713
C-H: [CH2]N(C)CC(CN)C(=O)NCF + hydrogen atom ([H]); 4.094
C-H: CN(C)[CH]C(CN)C(=O)NCF + hydrogen atom ([H]); 4.042
C-H: CN(C)C[C](CN)C(=O)NCF + hydrogen atom ([H]); 4.045
C-H: CN(C)CC([CH]N)C(=O)NCF + hydrogen atom ([H]); 3.995
N-H: CN(C)CC(C[NH])C(=O)NCF + hydrogen atom ([H]); 4.383
N-H: CN(C)CC(CN)C(=O)[N]CF + hydrogen atom ([H]); 4.840
C-H: CN(C)CC(CN)C(=O)N[CH]F + hydrogen atom ([H]); 4.249